Enthalpies of isomers (computed, gas phase, 298.15 K, ±0.2 kcal/mol)

**C15H19F3N2OS**

isomer: relative enthalpy (kcal/mol)
- CN(c1ccccn1)[C@@]1(C(F)(F)F)CC[C@@]2(O)CCC[C@@H]2S1: 0.0
- CN(c1ccccn1)[C@@]1(C(F)(F)F)CC[C@]2(O)CCC[C@H]2S1: 2.2
- CN(c1ccccn1)[C@@]1(C(F)(F)F)CC[C@]2(O)CCC[C@@H]2S1: 2.7
- CN(c1ccccn1)[C@@]1(C(F)(F)F)CC[C@@]2(O)CCC[C@H]2S1: 5.0

**C8H13NO**

- CN(C)[C@@H]1C=C([C@@H]2CO2)C1: 0.0
- CN(C)[C@@H]1C=C([C@H]2CO2)C1: 0.4

**C4H8O2Si**

- C/C(=C/[SiH3])C(=O)O: 0.0
- C/C(=C\[SiH3])C(=O)O: 1.4

**C7H15NO3**

- CN(C)[C@@H]1CC[C@H](O)O[C@@H]1O: 0.0
- CN(C)[C@@H]1CC[C@H](O)O[C@H]1O: 1.5
- CN(C)[C@@H]1CC[C@@H](O)O[C@H]1O: 2.5
- CN(C)[C@@H]1CC[C@@H](O)O[C@@H]1O: 2.7

**C15H24N4O2**

- CC(C)(C)c1cnc(NC(=O)[C@@H]2CO[C@H]3CNCC[C@H]32)[nH]1: 0.0
- CC(C)(C)c1cnc(NC(=O)[C@@H]2CO[C@@H]3CNCC[C@@H]32)[nH]1: 2.2
- CC(C)(C)c1cnc(NC(=O)[C@@H]2CO[C@@H]3CNCC[C@H]32)[nH]1: 2.6
- CC(C)(C)c1cnc(NC(=O)[C@@H]2CO[C@H]3CNCC[C@@H]32)[nH]1: 2.7

**C9H6F4O**

- F[C@@H]1O[C@H]1c1ccc(C(F)(F)F)cc1: 0.0
- F[C@@H]1O[C@@H]1c1ccc(C(F)(F)F)cc1: 0.7